Computed conformers (isolated molecules, atoms numbered as in the SMILES, hydrogens last, ±0.1 kcal/mol)

**NC(=O)[C@H]1CC[C@H](S)CC1**

{"conformer": "1", "shape": "H11-N1-C2-O3 -3°; N1-C2-C4-C5 117°; C6-C7-S8-H19 -62°; C2 on C4 equatorial; S8 on C7 equatorial", "relative_energy_kcal_per_mol": 0.00}
{"conformer": "2", "shape": "H11-N1-C2-O3 177°; N1-C2-C4-C5 117°; C6-C7-S8-H19 180°; C2 on C4 equatorial; S8 on C7 equatorial", "relative_energy_kcal_per_mol": 0.14}
{"conformer": "3", "shape": "H11-N1-C2-O3 -175°; N1-C2-C4-C5 142°; C6-C7-S8-H19 174°", "relative_energy_kcal_per_mol": 5.38}
{"conformer": "4", "shape": "H11-N1-C2-O3 1°; N1-C2-C4-C5 81°; C6-C7-S8-H19 173°", "relative_energy_kcal_per_mol": 5.82}
{"conformer": "5", "shape": "H11-N1-C2-O3 2°; N1-C2-C4-C5 79°; C6-C7-S8-H19 -63°", "relative_energy_kcal_per_mol": 6.39}

**COC(=O)c1cc(O)nc(F)c1**

{"conformer": "1", "shape": "C1-O2-C3-O4 0°; O2-C3-C5-C6 0°; C6-C7-O8-H17 180°", "relative_energy_kcal_per_mol": 0.00}
{"conformer": "2", "shape": "C1-O2-C3-O4 0°; O2-C3-C5-C6 -180°; C6-C7-O8-H17 180°", "relative_energy_kcal_per_mol": 0.04}

**CS(=O)(=O)/C=C/[C@@H]1C[C@@H]1c1ccco1**

{"conformer": "1", "shape": "C1-S2-C5-C6 -112°; C5-C6-C7-C8 -144°; C8-C9-C10-C11 27°", "relative_energy_kcal_per_mol": 0.00}
{"conformer": "2", "shape": "C1-S2-C5-C6 -108°; C5-C6-C7-C8 1°; C8-C9-C10-C11 -170°", "relative_energy_kcal_per_mol": 0.52}
{"conformer": "3", "shape": "C1-S2-C5-C6 115°; C5-C6-C7-C8 0°; C8-C9-C10-C11 -179°", "relative_energy_kcal_per_mol": 1.33}
{"conformer": "4", "shape": "C1-S2-C5-C6 114°; C5-C6-C7-C8 110°; C8-C9-C10-C11 170°", "relative_energy_kcal_per_mol": 1.64}
{"conformer": "5", "shape": "C1-S2-C5-C6 112°; C5-C6-C7-C8 139°; C8-C9-C10-C11 170°", "relative_energy_kcal_per_mol": 2.13}

**CS(=O)(=O)/C=C/[C@@H]1C[C@H]1c1ccco1**

{"conformer": "1", "shape": "C1-S2-C5-C6 -113°; C5-C6-C7-C8 -151°; C8-C9-C10-C11 -152°", "relative_energy_kcal_per_mol": 0.00}
{"conformer": "2", "shape": "C1-S2-C5-C6 114°; C5-C6-C7-C8 -6°; C8-C9-C10-C11 -151°", "relative_energy_kcal_per_mol": 1.26}
{"conformer": "3", "shape": "C1-S2-C5-C6 114°; C5-C6-C7-C8 2°; C8-C9-C10-C11 -18°", "relative_energy_kcal_per_mol": 2.06}
{"conformer": "4", "shape": "C1-S2-C5-C6 -112°; C5-C6-C7-C8 42°; C8-C9-C10-C11 141°", "relative_energy_kcal_per_mol": 3.45}

**CS(=O)(=O)/C=C\[C@@H]1C[C@@H]1c1ccco1**

{"conformer": "1", "shape": "C1-S2-C5-C6 -76°; C5-C6-C7-C8 -159°; C8-C9-C10-C11 27°", "relative_energy_kcal_per_mol": 0.00}
{"conformer": "2", "shape": "C1-S2-C5-C6 -82°; C5-C6-C7-C8 -156°; C8-C9-C10-C11 170°", "relative_energy_kcal_per_mol": 0.32}
{"conformer": "3", "shape": "C1-S2-C5-C6 98°; C5-C6-C7-C8 -150°; C8-C9-C10-C11 171°", "relative_energy_kcal_per_mol": 0.41}
{"conformer": "4", "shape": "C1-S2-C5-C6 80°; C5-C6-C7-C8 -143°; C8-C9-C10-C11 172°", "relative_energy_kcal_per_mol": 0.43}

**CP(C)[C@@H](F)CF**

{"conformer": "1", "shape": "C1-P2-C4-F5 -49°; P2-C4-C6-F7 169°", "relative_energy_kcal_per_mol": 0.00}
{"conformer": "2", "shape": "C1-P2-C4-F5 61°; P2-C4-C6-F7 172°", "relative_energy_kcal_per_mol": 1.32}
{"conformer": "3", "shape": "C1-P2-C4-F5 76°; P2-C4-C6-F7 -44°", "relative_energy_kcal_per_mol": 2.06}
{"conformer": "4", "shape": "C1-P2-C4-F5 171°; P2-C4-C6-F7 168°", "relative_energy_kcal_per_mol": 2.62}
{"conformer": "5", "shape": "C1-P2-C4-F5 -70°; P2-C4-C6-F7 77°", "relative_energy_kcal_per_mol": 3.63}